## Computed reaction enthalpies from bond strengths (isolated molecules, 298.15 K, bond dissociation enthalpies in kJ/mol, from a machine-learned potential, ±2 kJ/mol)

C#CC=C(c1ccc(F)cc1)C1CC1 + [H][H] → C#CC=CC1CC1 + Fc1ccccc1; broken C-C in C#CC=C(c1ccc(F)cc1)C1CC1 478.1, H-H in [H][H] 435.4; formed C-H in C#CC=CC1CC1 460.8, C-H in Fc1ccccc1 475.6; ΔH 913.5 - 936.4 = -22.9 kJ/mol

C#CCC(=CCC(C)=O)C1CC1 + N → CN + C#CCC(=CCC=O)C1CC1; broken C-C in C#CCC(=CCC(C)=O)C1CC1 355.2, N-H in N 448.6; formed C-N in CN 352.4, C-H in C#CCC(=CCC=O)C1CC1 373.0; ΔH 803.8 - 725.4 = 78.4 kJ/mol